## Electron affinities of radicals, calculated (isolated molecules, 298.15 K, from a machine-learned potential, ±0.02 eV)

radical: anion; electron affinity (eV)
[NH]c1cnc(Cl)cn1: [NH-]c1cnc(Cl)cn1; 2.546
[NH]C(C=O)c1cscn1: [NH-]C(C=O)c1cscn1; 1.852
N[C](C=O)c1cscn1: N[C-](C=O)c1cscn1; 1.603
C=C[CH]C(=O)SCCO: C=C[CH-]C(=O)SCCO; 2.397
C=CCC(=O)SCC[O]: C=CCC(=O)SCC[O-]; 2.277
NC(CCC[O])B(O)O: NC(CCC[O-])B(O)O; 1.933
NC(CCCO)B([O])O: NC(CCCO)B([O-])O; 2.986